Reaction enthalpies from bond strengths, computed (isolated molecules, 298.15 K, bond dissociation enthalpies in kcal/mol, from a machine-learned potential, ±0.5 kcal/mol)

NCOC(=O)CCl + C → CC(N)OC(=O)CCl + [H][H]: ΔH 7.8 kcal/mol
  broken: C-H in NCOC(=O)CCl 97.3, C-H in C 104.7
  formed: C-C in CC(N)OC(=O)CCl 90.1, H-H in [H][H] 104.1